Bond lengths and angles, calculated (gas phase, atoms numbered as in the SMILES, hydrogens last):

O=C[C@@H](/C=C\Cl)c1ccco1:

bond	length (Å)
O1=C2	1.203
C2-C3	1.521
C3-C4	1.499
C4=C5	1.328
C5-Cl6	1.729
C3-C7	1.492
C7:C8	1.356
C8:C9	1.433
C9:C10	1.354
C10:O11	1.361
O11:C7	1.363
C2-H12	1.104
C3-H13	1.094
C4-H14	1.081
C5-H15	1.078
C8-H16	1.076
C9-H17	1.075
C10-H18	1.074

angle	value (degrees)
O1-C2-C3	124.3
C2-C3-C4	111.9
C2-C3-C7	109.1
C4-C3-C7	113.0
C3-C4-C5	124.7
C4-C5-Cl6	123.2
C3-C7-C8	133.5
C3-C7-O11	116.2
C8-C7-O11	110.3
C7-C8-C9	106.2
C8-C9-C10	106.0
C9-C10-O11	110.7
C10-O11-C7	106.8

O=C[C@@H](/C=C/F)C1CC1:

bond	length (Å)
O1=C2	1.205
C2-C3	1.517
C3-C4	1.497
C4=C5	1.324
C5-F6	1.343
C3-C7	1.510
C7-C8	1.503
C8-C9	1.503
C9-C7	1.502
C2-H10	1.105
C3-H11	1.100
C4-H12	1.081
C5-H13	1.079
C7-H14	1.082
C8-H15	1.080
C8-H16	1.079
C9-H17	1.080
C9-H18	1.079

angle	value (degrees)
O1-C2-C3	124.9
C2-C3-C4	111.4
C2-C3-C7	109.2
C4-C3-C7	115.1
C3-C4-C5	123.2
C4-C5-F6	121.1
C3-C7-C8	119.2
C3-C7-C9	119.4
C8-C7-C9	60.0
C7-C8-C9	60.0
C8-C9-C7	60.1

O=C[C@@H](/C=C/F)Cc1ccccc1:

bond	length (Å)
O1=C2	1.205
C2-C3	1.519
C3-C4	1.503
C4=C5	1.325
C5-F6	1.340
C3-C7	1.532
C7-C8	1.506
C8:C9	1.394
C9:C10	1.391
C10:C11	1.390
C11:C12	1.391
C12:C13	1.390
C13:C8	1.396
C2-H14	1.105
C3-H15	1.094
C4-H16	1.083
C5-H17	1.081
C7-H18	1.090
C7-H19	1.091
C9-H20	1.081
C10-H21	1.081
C11-H22	1.081
C12-H23	1.081
C13-H24	1.083

angle	value (degrees)
O1-C2-C3	124.3
C2-C3-C4	106.5
C2-C3-C7	112.3
C4-C3-C7	112.2
C3-C4-C5	122.3
C4-C5-F6	121.7
C3-C7-C8	112.4
C7-C8-C9	121.5
C7-C8-C13	119.8
C9-C8-C13	118.7
C8-C9-C10	120.5
C9-C10-C11	120.3
C10-C11-C12	119.6
C11-C12-C13	119.9